Geometry of S/C=C/[C@H]1C[C@H]1c1ccco1, C9H10OS, calculated (isolated molecules, Å, at the energy minimum):

Rotational constants (GHz): 1.514, 0.528, 0.437

21
S/C=C/[C@H]1C[C@H]1c1ccco1 C9H10OS
S -2.610 1.370 2.843
C -2.143 -0.050 1.914
C -1.466 0.053 0.767
C -1.185 -1.102 -0.100
C -1.141 -0.934 -1.596
C 0.137 -1.201 -0.858
C 1.175 -0.173 -0.745
C 2.479 -0.234 -0.369
C 2.991 1.101 -0.454
C 1.960 1.870 -0.873
O 0.843 1.111 -1.062
H -2.421 0.841 4.056
H -2.508 -1.007 2.267
H -1.110 1.023 0.441
H -1.565 -2.048 0.262
H -1.548 -1.722 -2.210
H -1.276 0.068 -1.974
H 0.541 -2.200 -0.926
H 3.007 -1.122 -0.068
H 3.988 1.438 -0.234
H 1.854 2.918 -1.082